# Bond dissociation enthalpies, calculated (gas phase, 298.15 K, from a machine-learned potential, ±0.5 kcal/mol)

## CCC1COC(O)C1

| bond | radicals formed | bond dissociation enthalpy (kcal/mol) |
| --- | --- | --- |
| C-C | [CH2]C (ethyl radical) + OC1C[CH]CO1 | 87.1 |
| C-C | [CH3] (methyl radical) + [CH2]C1COC(O)C1 | 89.3 |
| C-H | CCC1[CH]OC(O)C1 + [H] (hydrogen atom) | 94.7 |
| C-H | CCC1CO[C](O)C1 + [H] (hydrogen atom) | 95.9 |
| C-H | CC[C]1COC(O)C1 + [H] (hydrogen atom) | 96.9 |
| C-O | CCC1C[CH]OC1 + [OH] (hydroxyl radical) | 98.7 |
| C-H | C[CH]C1COC(O)C1 + [H] (hydrogen atom) | 99.0 |
| C-H | CCC1[CH]C(O)OC1 + [H] (hydrogen atom) | 100.1 |
| C-H | [CH2]CC1COC(O)C1 + [H] (hydrogen atom) | 101.3 |
| O-H | CCC1COC([O])C1 + [H] (hydrogen atom) | 105.9 |

## CCC1COC(OC(C)=O)C1

| bond | radicals formed | bond dissociation enthalpy (kcal/mol) |
| --- | --- | --- |
| C-C | [CH2]C (ethyl radical) + CC(=O)OC1C[CH]CO1 | 87.2 |
| C-C | [CH3] (methyl radical) + [CH2]C1COC(OC(C)=O)C1 | 89.4 |
| C-O | CCC1C[CH]OC1 + CC([O])=O | 90.1 |
| C-C | CCC1COC(O[C]=O)C1 + [CH3] (methyl radical) | 92.5 |
| C-H | CCC1[CH]OC(OC(C)=O)C1 + [H] (hydrogen atom) | 95.4 |
| C-H | CC[C]1COC(OC(C)=O)C1 + [H] (hydrogen atom) | 97.0 |
| C-O | CCC1COC([O])C1 + C[C]=O (acetyl radical) | 97.5 |
| C-H | CCC1CO[C](OC(C)=O)C1 + [H] (hydrogen atom) | 98.3 |
| C-H | [CH2]C(=O)OC1CC(CC)CO1 + [H] (hydrogen atom) | 98.5 |
| C-H | C[CH]C1COC(OC(C)=O)C1 + [H] (hydrogen atom) | 98.8 |
| C-H | CCC1[CH]C(OC(C)=O)OC1 + [H] (hydrogen atom) | 99.8 |
| C-H | [CH2]CC1COC(OC(C)=O)C1 + [H] (hydrogen atom) | 101.4 |

## CCC1COC(OC)C1

| bond | radicals formed | bond dissociation enthalpy (kcal/mol) |
| --- | --- | --- |
| C-O | CCC1COC([O])C1 + [CH3] (methyl radical) | 84.1 |
| C-C | [CH2]C (ethyl radical) + COC1C[CH]CO1 | 87.1 |
| C-C | [CH3] (methyl radical) + [CH2]C1COC(OC)C1 | 89.3 |
| C-O | CCC1C[CH]OC1 + C[O] (methoxy radical) | 89.7 |
| C-H | CCC1[CH]OC(OC)C1 + [H] (hydrogen atom) | 94.7 |
| C-H | CCC1CO[C](OC)C1 + [H] (hydrogen atom) | 96.5 |
| C-H | CC[C]1COC(OC)C1 + [H] (hydrogen atom) | 96.8 |
| C-H | [CH2]OC1CC(CC)CO1 + [H] (hydrogen atom) | 96.9 |
| C-H | C[CH]C1COC(OC)C1 + [H] (hydrogen atom) | 98.7 |
| C-H | CCC1[CH]C(OC)OC1 + [H] (hydrogen atom) | 100.0 |
| C-H | [CH2]CC1COC(OC)C1 + [H] (hydrogen atom) | 101.4 |

## CCC1COC(OP(=O)(OC)OC)C1

| bond | radicals formed | bond dissociation enthalpy (kcal/mol) |
| --- | --- | --- |
| C-C | [CH2]C (ethyl radical) + COP(=O)(OC)OC1C[CH]CO1 | 86.8 |
| C-C | [CH3] (methyl radical) + [CH2]C1COC(OP(=O)(OC)OC)C1 | 89.5 |
| C-O | CCC1COC(OP([O])(=O)OC)C1 + [CH3] (methyl radical) | 90.0 |
| C-O | CCC1C[CH]OC1 + COP([O])(=O)OC | 94.8 |
| C-H | CCC1[CH]OC(OP(=O)(OC)OC)C1 + [H] (hydrogen atom) | 95.7 |
| C-H | CC[C]1COC(OP(=O)(OC)OC)C1 + [H] (hydrogen atom) | 96.5 |
| C-H | CCC1CO[C](OP(=O)(OC)OC)C1 + [H] (hydrogen atom) | 98.7 |
| C-H | C[CH]C1COC(OP(=O)(OC)OC)C1 + [H] (hydrogen atom) | 99.0 |
| C-H | CCC1[CH]C(OP(=O)(OC)OC)OC1 + [H] (hydrogen atom) | 99.4 |
| C-H | [CH2]OP(=O)(OC)OC1CC(CC)CO1 + [H] (hydrogen atom) | 100.1 |
| C-H | [CH2]CC1COC(OP(=O)(OC)OC)C1 + [H] (hydrogen atom) | 101.5 |
| O-P | CCC1COC([O])C1 + CO[P](=O)OC | 112.1 |
| O-P | CCC1COC(O[P](=O)OC)C1 + C[O] (methoxy radical) | 112.8 |